Geometry (calculated, isolated molecules, Å, at the energy minimum):

C=C[P@H]CC=O, C4H7OP

Rotational constants (GHz): 4.578, 1.930, 1.465

13
C=C[P@H]CC=O
O -0.60 -2.08 1.10
H 3.26 0.60 -0.20
H 2.21 2.08 -0.54
H -2.48 0.45 0.53
C -1.45 0.12 0.65
P -0.44 0.98 -0.66
C 1.19 0.24 -0.37
C 2.28 1.01 -0.37
H -1.07 0.42 1.62
H -0.85 0.14 -1.72
H -1.98 -1.78 -0.33
C -1.35 -1.36 0.47
H 1.28 -0.82 -0.17

Cc1ccc([C@H](O)/C=C\C(=O)Cl)cc1, C11H11ClO2

Rotational constants (GHz): 1.084, 0.299, 0.258

25
Cc1ccc([C@H](O)/C=C\C(=O)Cl)cc1
H 0.74 -0.18 -2.28
C 0.47 0.04 1.09
C 0.81 0.24 -1.28
H 1.66 2.09 -1.96
C 1.00 1.32 1.26
H 1.44 -2.64 -1.10
H -3.69 -1.70 -0.83
C -0.21 -1.89 -0.39
H 1.07 1.73 2.26
H 0.13 -0.53 1.94
C 1.43 2.07 0.18
H 3.10 3.37 0.54
C -1.59 -1.77 -0.95
H -1.62 -1.66 -2.03
H 1.59 3.93 1.24
Cl -4.56 -2.25 1.66
C -2.87 -1.95 1.16
H -0.23 -2.41 0.56
C -2.76 -1.79 -0.29
C 1.33 1.52 -1.10
O -2.01 -1.91 1.98
C 0.38 -0.51 -0.19
O 0.51 -2.64 -1.37
H 1.86 4.07 -0.50
C 2.03 3.44 0.38

C=C/C=C\c1cccc(-c2ccc(F)cc2)c1, C16H13F

Rotational constants (GHz): 0.746, 0.254, 0.195

30
C=C/C=C\c1cccc(-c2ccc(F)cc2)c1
C -0.25 2.06 2.45
F -0.78 -2.54 -5.04
C -0.28 -1.10 0.35
H 1.41 5.11 0.39
H 0.54 -0.49 -4.20
C 0.34 3.10 1.83
H 1.56 2.05 0.36
H 0.18 4.09 2.24
H -1.83 -3.85 -3.08
H -0.82 2.27 3.35
C -1.13 -2.62 -1.45
C -0.10 -0.34 3.04
H 0.03 -2.44 3.45
C -0.65 -2.20 -3.74
H -0.46 1.00 -0.04
C -0.20 0.65 2.05
C -0.07 -1.69 2.68
C 1.71 4.12 0.07
H -1.63 -3.21 -0.69
C 0.20 -0.72 -2.08
C -0.40 -1.48 -1.07
C 1.24 3.03 0.69
C -0.31 0.25 0.72
C 0.08 -1.07 -3.42
C -0.15 -2.06 1.35
C -1.26 -2.98 -2.78
H -0.10 -3.11 1.08
H 2.40 4.05 -0.75
H 0.78 0.15 -1.81
H -0.04 -0.05 4.08

CS[C@H]1O[C@H]1c1ccc(C)cc1, C10H12OS

Rotational constants (GHz): 1.826, 0.433, 0.397

24
CS[C@H]1O[C@H]1c1ccc(C)cc1
H -1.34 -2.71 2.05
C 1.50 2.02 -0.83
H 2.34 3.15 -2.45
C 0.82 1.04 -1.55
C 0.32 -1.65 1.06
C 1.81 1.76 0.50
C -1.08 -2.07 1.21
C 0.73 -0.39 0.38
H 2.58 3.88 -0.86
O -0.21 -2.71 0.26
C -3.64 -2.36 0.44
H 1.69 0.38 2.14
H -4.56 -1.87 0.11
H -3.83 -2.86 1.39
H 0.58 1.22 -2.59
S -2.40 -1.06 0.63
C 1.44 0.57 1.10
H -3.33 -3.08 -0.31
C 1.88 3.32 -1.48
C 0.43 -0.15 -0.96
H 2.35 2.50 1.08
H -0.10 -0.90 -1.52
H 1.01 -1.99 1.84
H 1.00 3.94 -1.64

CN[C@H](Cl)c1c(Cl)cccc1B(O)OC=O, C9H10BCl2NO3

Rotational constants (GHz): 0.622, 0.330, 0.247

26
CN[C@H](Cl)c1c(Cl)cccc1B(O)OC=O
O -1.95 -0.31 -0.87
N 0.83 -1.17 -1.65
C -0.22 0.92 0.52
C 2.17 1.17 0.36
H 0.81 -2.44 -3.29
Cl 3.74 0.55 -0.04
C 0.86 3.00 1.18
H 0.41 -3.25 -1.75
C 1.03 -2.48 -2.23
H 0.79 4.01 1.56
H -0.09 -0.78 -1.85
H 2.15 -1.44 -0.12
H -2.81 -0.75 -0.81
H -4.06 -0.47 2.44
O -2.41 0.10 1.46
C 2.10 2.47 0.85
O -4.10 -1.08 0.52
H 3.00 3.04 0.96
H -1.25 2.64 1.29
C 1.17 -1.03 -0.31
C 1.03 0.38 0.20
B -1.56 0.14 0.34
H 2.08 -2.77 -2.11
C -3.59 -0.53 1.46
C -0.29 2.23 1.02
Cl 0.12 -2.13 0.86